Calculated bond dissociation enthalpies (isolated molecules, 298.15 K, ±0.5 kcal/mol):

COC(=O)CC(N)C#N

bond: radicals formed | bond dissociation enthalpy (kcal/mol)
- C-O: [CH3] (methyl radical) + N#CC(N)CC([O])=O | 90.4
- C-O: C[O] (methoxy radical) + N#CC(N)C[C]=O | 101.9
- C-C: CO[C]=O + [CH2]C(N)C#N | 95.2
- C-C: [CH2]C(=O)OC + N#C[CH]N | 70.6
- C-N: COC(=O)C[CH]C#N + [NH2] (amino radical) | 78.7
- C-C: COC(=O)C[CH]N + [C]#N | 110.9
- C-H: [CH2]OC(=O)CC(N)C#N + [H] (hydrogen atom) | 100.0
- C-H: COC(=O)[CH]C(N)C#N + [H] (hydrogen atom) | 97.4
- C-H: COC(=O)C[C](N)C#N + [H] (hydrogen atom) | 82.2
- N-H: COC(=O)CC([NH])C#N + [H] (hydrogen atom) | 103.4

COC(C)(N)C#N

- C-O: [CH3] (methyl radical) + CC(N)([O])C#N | 85.1
- C-O: C[O] (methoxy radical) + C[C](N)C#N | 73.1
- C-C: CO[C](N)C#N + [CH3] (methyl radical) | 77.6
- C-N: CO[C](C)C#N + [NH2] (amino radical) | 76.9
- C-C: CO[C](C)N + [C]#N | 112.1
- C-H: [CH2]OC(C)(N)C#N + [H] (hydrogen atom) | 97.7
- C-H: [CH2]C(N)(C#N)OC + [H] (hydrogen atom) | 104.9
- N-H: COC(C)([NH])C#N + [H] (hydrogen atom) | 103.6